## Enthalpies of isomers, calculated (isolated molecules, 298.15 K)

### C10H11ClO3 (±3 kJ/mol)

isomer: relative enthalpy (kJ/mol)
O=C(CCO)[C@H](O)c1ccc(Cl)cc1: 34
O=C(O)[C@H](Cl)CCOc1ccccc1: 0
COc1ccc(CC(=O)[C@H](O)Cl)cc1: 60

### C12H14O2 (±1 kJ/mol)

CCc1cccc(/C=C\C(=O)OC)c1: 21
CCc1cccc(/C=C/C(=O)OC)c1: 0